**Calculated reaction enthalpies from bond strengths (isolated molecules, 298.15 K, bond dissociation enthalpies in kJ/mol, ±2 kJ/mol)**

PC=Cc1ccccc1 + chloromethane, CCl → CC=CP + chlorobenzene, Clc1ccccc1
Broken: C-C in PC=Cc1ccccc1 480.2, C-Cl in chloromethane, CCl 349.7
Formed: C-C in CC=CP 417.5, C-Cl in chlorobenzene, Clc1ccccc1 405.4
ΔH = 829.9 - 822.9 = 7.0 kJ/mol